# Heats of reaction, calculated (gas phase, 298.15 K, ±0.8 kcal/mol)

| reaction | type | heat of reaction (kcal/mol) | Gibbs energy of reaction (kcal/mol) |
| --- | --- | --- | --- |
| O=C(O)c1cc([N+](=O)[O-])ccn1 + methylamine (CN) -> CNC(=O)c1cc([N+](=O)[O-])ccn1 + water (O) | condensation of the acid with methylamine | -10.9 | -10.5 |
| O=C(O)c1ccnc(C2CC2)c1 + chlorine (ClCl) -> O=C(O)c1cc(Cl)nc(C2CC2)c1 + hydrogen chloride (Cl) | chlorination of the aromatic ring | -28.9 | -28.4 |
| O=C(O)c1ccnc(CO)c1 + chlorine (ClCl) -> O=C(O)c1ccnc(CO)c1Cl + hydrogen chloride (Cl) | chlorination of the aromatic ring | -23.8 | -22.9 |